Conformers (calculated, isolated molecules, atoms numbered as in the SMILES, hydrogens last, machine-learned potential, ±0.4 kJ/mol)

**CC(=O)[C@H]1C[C@H](F)CC[C@@H]1C(N)=O**

conformer: shape, energy above the lowest (kJ/mol)
- 1: C1-C2-C4-C5 99°; C9-C10-C11-N12 72°; C10-C11-N12-H26 17°; C2 on C4 equatorial; F7 on C6 axial; C11 on C10 equatorial, 0.00
- 2: C1-C2-C4-C5 -49°; C9-C10-C11-N12 -104°; C10-C11-N12-H26 -176°; C2 on C4 equatorial; F7 on C6 axial; C11 on C10 equatorial; hydrogen bond N12-H···O3 2.13 Å, 10.90
- 3: C1-C2-C4-C5 138°; C9-C10-C11-N12 -41°; C10-C11-N12-H26 176°; C2 on C4 equatorial; F7 on C6 axial; C11 on C10 equatorial, 14.25
- 4: C1-C2-C4-C5 70°; C9-C10-C11-N12 60°; C10-C11-N12-H26 174°; C2 on C4 axial; F7 on C6 equatorial; C11 on C10 axial, 14.60
- 5: C1-C2-C4-C5 178°; C9-C10-C11-N12 43°; C10-C11-N12-H26 174°; C2 on C4 axial; F7 on C6 equatorial; C11 on C10 axial, 16.81

**CC(=O)[C@H]1C[C@@H](F)CC[C@H]1C(N)=O**

- 1: C1-C2-C4-C5 51°; C9-C10-C11-N12 -6°; C10-C11-N12-H26 30°; C2 on C4 axial; F7 on C6 axial; C11 on C10 equatorial, 0.00
- 2: C1-C2-C4-C5 11°; C9-C10-C11-N12 -60°; C10-C11-N12-H26 -171°; C2 on C4 equatorial; F7 on C6 equatorial; C11 on C10 axial, 2.30
- 3: C1-C2-C4-C5 152°; C9-C10-C11-N12 135°; C10-C11-N12-H26 3°; C2 on C4 equatorial; F7 on C6 equatorial; C11 on C10 axial; hydrogen bond N12-H···O3 1.98 Å, 6.39
- 4: C1-C2-C4-C5 -107°; C9-C10-C11-N12 167°; C10-C11-N12-H26 177°; C2 on C4 axial; F7 on C6 axial; C11 on C10 equatorial, 17.42

**CC(=O)[C@H]1CC[C@H](C#N)[C@H](C)C1**

- 1: C1-C2-C4-C5 53°; C2 on C4 axial; C8 on C7 axial; C11 on C10 equatorial, 0.00
- 2: C1-C2-C4-C5 157°; C2 on C4 axial; C8 on C7 axial; C11 on C10 equatorial, 1.70
- 3: C1-C2-C4-C5 79°; C2 on C4 axial; C8 on C7 axial; C11 on C10 equatorial, 1.74
- 4: C1-C2-C4-C5 168°, 22.67
- 5: C1-C2-C4-C5 74°, 24.29

**CC(=O)[C@H]1CC[C@H](C#N)[C@@H](C)C1**

- 1: C1-C2-C4-C5 155°; C2 on C4 equatorial; C8 on C7 equatorial; C11 on C10 equatorial, 0.00
- 2: C1-C2-C4-C5 84°; C2 on C4 equatorial; C8 on C7 equatorial; C11 on C10 equatorial, 0.18
- 3: C1-C2-C4-C5 -43°; C2 on C4 equatorial; C8 on C7 equatorial; C11 on C10 equatorial, 4.79
- 4: C1-C2-C4-C5 179°; C2 on C4 axial; C8 on C7 axial; C11 on C10 axial, 8.45
- 5: C1-C2-C4-C5 39°; C2 on C4 axial; C8 on C7 axial; C11 on C10 axial, 14.70

**CC(=O)[C@H]1CC[C@@H](C#N)[C@H](C)C1**

- 1: C1-C2-C4-C5 -179°; C2 on C4 equatorial; C8 on C7 axial; C11 on C10 axial, 0.00
- 2: C1-C2-C4-C5 -79°; C2 on C4 equatorial; C8 on C7 axial; C11 on C10 axial, 0.93
- 3: C1-C2-C4-C5 67°, 13.23
- 4: C1-C2-C4-C5 150°, 15.34
- 5: C1-C2-C4-C5 88°, 16.05

**CC(=O)[C@H]1CC[C@H](C#N)C[C@H]1C(N)=O**

- 1: C1-C2-C4-C5 35°; C10-C11-C12-N13 -137°; C11-C12-N13-H27 -23°; C2 on C4 equatorial; C8 on C7 equatorial; C12 on C11 axial; hydrogen bond N13-H···O3 2.18 Å, 0.00
- 2: C1-C2-C4-C5 102°; C10-C11-C12-N13 -59°; C11-C12-N13-H27 -175°; C2 on C4 axial; C8 on C7 axial; C12 on C11 equatorial, 0.98
- 3: C1-C2-C4-C5 17°; C10-C11-C12-N13 -62°; C11-C12-N13-H27 -172°; C2 on C4 equatorial; C8 on C7 equatorial; C12 on C11 axial, 5.43
- 4: C1-C2-C4-C5 168°; C10-C11-C12-N13 144°; C11-C12-N13-H27 180°; C2 on C4 equatorial; C8 on C7 equatorial; C12 on C11 axial; hydrogen bond N13-H···O3 2.10 Å, 10.35
- 5: C1-C2-C4-C5 -166°; C10-C11-C12-N13 -46°; C11-C12-N13-H27 -10°; C2 on C4 equatorial; C8 on C7 equatorial; C12 on C11 axial, 13.02